Geometry, calculated (gas phase, Å, at the energy minimum)

26
C12H11NO2
C 2.924 0.856 -2.979
C 3.901 1.210 -3.966
O -2.703 -1.683 4.109
H -1.425 -1.869 1.577
C 2.372 0.134 -0.753
C -3.001 -1.136 2.828
H 1.258 1.164 -4.297
H -2.486 0.426 4.286
H -4.206 -0.212 4.425
H 4.377 0.443 -1.453
C 0.621 0.539 -2.348
H -1.652 0.814 -0.815
H -0.424 0.533 -2.625
C 1.005 0.172 -1.051
C -3.205 -0.343 4.035
N 4.687 1.500 -4.765
H -1.003 -0.447 2.556
H 0.431 -0.749 0.829
C 3.326 0.472 -1.699
C 1.564 0.885 -3.299
O -2.189 -0.079 0.893
C -1.795 -0.917 1.968
C 0.043 -0.182 -0.005
H 2.687 -0.159 0.240
C -1.242 0.200 -0.025
H -3.862 -1.570 2.335
SMILES: N#Cc1ccc(/C=C/OC[C@@H]2CO2)cc1